Calculated positions (Å), relaxed positions (Å), forces (eV/Å, ±0.009) and work on the way back, half of force times distance (eV), distorted molecules. Atoms in the order of the SMILES, hydrogens last

COCN(C)[N+](=O)[O-]

16
positions, relaxed positions, forces, work
C 1.864 0.375 0.691 1.818 0.364 0.678 -0.613 -1.448 1.904 0.010
O 0.592 1.209 0.903 0.659 1.156 0.876 3.098 -2.303 1.242 0.148
C -0.146 1.212 -0.200 -0.176 1.204 -0.244 3.036 -2.561 -5.007 0.075
N -0.854 -0.149 -0.578 -0.865 -0.046 -0.507 -1.271 4.087 5.187 0.402
C -1.554 -0.781 0.720 -1.605 -0.652 0.589 -9.141 8.230 -8.565 1.325
N -0.309 -0.878 -1.437 -0.233 -0.946 -1.347 3.547 -5.371 -1.569 0.247
O -0.508 -2.245 -1.166 -0.555 -2.118 -1.229 0.809 4.412 -1.966 0.323
O 0.514 -0.360 -2.292 0.553 -0.502 -2.168 -2.601 -2.017 1.697 0.198
H 2.569 0.406 1.601 2.436 0.491 1.561 -1.591 0.509 -1.225 0.152
H 2.406 0.692 -0.175 2.367 0.687 -0.209 -0.002 0.576 -0.571 0.008
H 1.648 -0.755 0.549 1.569 -0.695 0.570 -0.213 1.904 0.174 0.067
H -0.851 1.897 -0.126 -0.940 1.942 -0.017 -3.563 2.829 0.640 0.257
H 0.472 1.480 -1.162 0.364 1.476 -1.148 -1.104 -0.710 1.719 0.073
H -0.916 -1.296 1.109 -0.963 -1.247 1.238 6.742 -5.699 5.138 0.033
H -2.077 0.194 1.175 -2.031 0.167 1.160 1.738 -2.482 -0.364 0.076
H -2.388 -1.309 0.149 -2.397 -1.280 0.197 1.130 0.044 1.566 0.033

Sum of the work: 3.427 eV. Energy above the relaxed shape: 3.563 eV

NC[C@@H]1C(=O)NC(=O)[C@@H]1Oc1ccccc1

28
positions, relaxed positions, forces, work
N -1.037 -2.555 -1.119 -1.037 -2.555 -1.119 0.014 0.000 0.005 0.000
C -2.067 -1.525 -1.047 -2.067 -1.525 -1.047 -0.020 0.006 0.000 0.000
C -1.527 -0.209 -1.606 -1.527 -0.209 -1.606 0.007 0.013 0.011 0.000
C -1.119 -0.433 -3.053 -1.119 -0.433 -3.053 -0.040 -0.001 -0.035 0.000
O -1.846 -0.659 -3.985 -1.846 -0.659 -3.985 0.026 0.008 0.029 0.000
N 0.262 -0.365 -3.118 0.262 -0.365 -3.118 0.022 -0.012 -0.023 0.000
C 0.874 -0.172 -1.897 0.874 -0.172 -1.897 -0.023 0.007 0.001 0.000
O 2.051 -0.276 -1.669 2.051 -0.276 -1.669 0.018 -0.006 0.005 0.000
C -0.233 0.258 -0.927 -0.233 0.258 -0.927 0.000 -0.046 -0.096 0.000
O -0.098 -0.285 0.362 -0.098 -0.285 0.362 0.033 0.102 -0.169 0.000
C 0.544 0.470 1.316 0.544 0.470 1.316 -0.520 -0.721 -1.301 0.000
C 1.569 1.362 1.026 1.569 1.362 1.026 0.091 0.119 -0.150 0.000
C 2.159 2.074 2.068 2.159 2.074 2.068 1.137 0.937 -0.799 0.000
C 1.745 1.889 3.380 1.745 1.889 3.380 5.279 4.538 -2.708 0.000
C 0.829 1.024 3.351 0.729 0.978 3.657 -4.659 -2.256 14.363 2.482
C 0.125 0.270 2.628 0.125 0.270 2.628 -2.286 -3.092 -6.320 0.000
H -0.433 -2.504 -0.310 -0.433 -2.504 -0.310 0.006 -0.003 -0.003 0.000
H -1.448 -3.476 -1.141 -1.448 -3.476 -1.141 -0.003 -0.005 0.000 0.000
H -2.904 -1.822 -1.677 -2.904 -1.822 -1.677 -0.002 0.001 0.005 0.000
H -2.444 -1.348 -0.038 -2.444 -1.348 -0.038 -0.001 -0.003 -0.007 0.000
H -2.309 0.548 -1.567 -2.309 0.548 -1.567 0.006 -0.009 -0.003 0.000
H 0.775 -0.631 -3.944 0.775 -0.631 -3.944 -0.012 0.007 0.018 0.000
H -0.203 1.350 -0.877 -0.203 1.350 -0.877 0.004 0.004 0.006 0.000
H 1.938 1.464 0.017 1.938 1.464 0.017 -0.012 -0.012 0.042 0.000
H 2.959 2.765 1.844 2.959 2.765 1.844 0.081 0.041 -0.200 0.000
H 2.212 2.443 4.181 2.212 2.443 4.181 -0.419 -0.366 0.160 0.000
H 0.400 0.824 4.674 0.400 0.824 4.674 1.066 0.497 -3.307 0.000
H -0.674 -0.433 2.821 -0.674 -0.433 2.821 0.208 0.255 0.478 0.000

Sum of the work: 2.482 eV. Energy above the relaxed shape: 2.887 eV

Sc1cncs1

9
positions, relaxed positions, forces, work
S -1.333 2.094 0.320 -1.311 2.074 0.301 0.274 -0.373 -0.280 0.009
C -0.417 0.594 0.140 -0.429 0.568 0.155 -1.274 -0.227 0.422 0.014
C 0.892 0.400 -0.095 0.907 0.417 -0.091 1.872 1.922 -0.535 0.029
N 1.375 -0.851 -0.101 1.380 -0.868 -0.073 -0.563 -2.051 0.483 0.023
C 0.414 -1.730 0.185 0.409 -1.697 0.190 -0.126 2.483 -0.450 0.040
S -1.145 -0.945 0.410 -1.130 -0.978 0.445 0.543 -0.700 0.095 0.017
H -1.903 2.011 -0.890 -1.944 2.016 -0.879 -0.060 0.153 0.066 0.002
H 1.606 1.230 -0.288 1.580 1.235 -0.290 -0.707 -0.679 0.169 0.007
H 0.547 -2.783 0.223 0.538 -2.767 0.245 0.041 -0.530 0.030 -0.004

Sum of the work: 0.138 eV. Energy above the relaxed shape: 0.137 eV

CP(C)CC(=O)CF

18
positions, relaxed positions, forces, work
C 1.422 -1.126 0.589 1.299 -1.064 0.598 -2.996 -8.501 10.227 -0.033
P 1.490 0.003 -0.403 1.460 0.323 -0.597 2.286 14.668 -10.031 3.286
C 0.824 -0.353 -2.118 0.768 -0.490 -2.085 1.167 -2.424 0.695 0.145
C 0.183 1.522 0.000 0.020 1.414 -0.116 -6.367 -11.448 -18.324 2.200
C -1.313 0.556 0.249 -1.227 0.645 0.165 2.963 2.491 -10.706 0.688
O -1.978 0.153 -0.758 -1.994 0.270 -0.698 1.772 1.154 3.386 0.155
C -1.582 0.226 1.507 -1.555 0.264 1.598 3.685 -5.445 3.874 0.123
F -0.759 0.754 2.434 -0.620 0.730 2.502 1.865 0.237 1.077 0.163
H 0.455 -1.605 0.574 0.355 -1.603 0.500 -0.665 -1.113 0.363 0.019
H 2.166 -1.884 0.591 2.111 -1.765 0.407 0.774 -0.506 -0.385 -0.016
H 1.468 -0.692 1.674 1.400 -0.695 1.617 0.057 -0.513 -1.882 0.052
H 1.441 -1.221 -2.463 1.443 -1.296 -2.375 -0.281 0.616 0.065 -0.021
H 0.693 0.296 -2.988 0.723 0.224 -2.906 0.420 0.624 0.928 0.022
H -0.100 -0.793 -1.872 -0.229 -0.896 -1.915 -1.700 -0.580 -0.286 0.146
H -0.158 2.038 -0.966 -0.153 2.069 -0.968 1.303 -0.344 1.832 -0.004
H 0.314 1.811 0.768 0.331 2.000 0.745 3.512 7.953 17.124 0.584
H -1.646 -0.875 1.598 -1.606 -0.821 1.676 0.108 0.339 0.234 0.020
H -2.397 0.614 1.744 -2.526 0.688 1.851 -7.903 2.792 1.807 0.710

Sum of the work: 8.239 eV. Energy above the relaxed shape: 7.449 eV

[N-]=[N+]=NCC(=O)OCCl

13
positions, relaxed positions, forces, work
N 1.155 0.681 -2.817 1.155 0.681 -2.817 0.003 -0.009 0.002 0.000
N 1.303 0.991 -1.738 1.303 0.991 -1.738 0.004 0.006 0.000 0.000
N 1.614 1.331 -0.591 1.614 1.331 -0.591 -0.014 0.011 -0.001 0.000
C 0.482 1.549 0.305 0.482 1.549 0.305 0.010 -0.005 0.007 0.000
C -0.195 0.293 0.813 -0.195 0.293 0.813 0.063 -0.141 -0.116 0.000
O -0.828 0.244 1.829 -0.828 0.244 1.829 -0.020 0.005 0.041 0.000
O -0.031 -0.745 -0.039 -0.031 -0.745 -0.039 0.485 0.497 0.050 0.000
C -0.715 -1.926 0.310 -0.715 -1.926 0.310 2.792 -0.443 1.165 0.000
Cl -2.258 -1.883 -0.221 -2.391 -1.879 -0.267 -4.091 0.108 -1.411 0.305
H 0.858 2.084 1.169 0.858 2.084 1.169 -0.001 0.004 0.003 0.000
H -0.294 2.163 -0.160 -0.294 2.163 -0.160 -0.004 0.010 -0.012 0.000
H -0.212 -2.736 -0.198 -0.212 -2.736 -0.198 0.378 -0.010 0.167 0.000
H -0.744 -2.050 1.386 -0.744 -2.050 1.386 0.397 -0.035 0.103 0.000

Sum of the work: 0.305 eV. Energy above the relaxed shape: 0.271 eV

CO/C=C/[C@@H](F)C=O

15
positions, relaxed positions, forces, work
C -2.125 -0.034 1.493 -2.054 -0.143 1.569 -1.080 -10.034 3.821 0.654
O -0.785 -0.656 2.013 -0.819 -0.740 1.930 0.488 -0.098 -2.353 0.093
C 0.244 -0.748 1.085 0.144 -0.699 0.996 -14.243 6.946 -6.674 1.179
C 0.168 -0.161 -0.252 0.074 -0.169 -0.229 -9.800 -0.696 9.026 0.567
C 1.213 -0.084 -0.939 1.259 -0.203 -1.114 9.439 -1.628 -9.270 1.125
F 1.077 -1.182 -2.211 1.067 -1.071 -2.194 0.077 1.111 1.080 0.070
C 1.578 1.267 -1.816 1.600 1.147 -1.724 0.495 -5.821 1.184 0.409
O 1.499 2.154 -1.075 1.477 2.188 -1.135 -0.092 4.913 1.007 0.054
H -2.749 -0.314 2.470 -2.703 -0.248 2.431 1.103 1.251 -2.321 0.112
H -2.570 -0.651 0.648 -2.491 -0.652 0.710 0.971 1.024 0.885 0.065
H -1.924 0.878 1.345 -1.915 0.914 1.336 1.021 6.975 -1.262 0.136
H 1.058 -0.995 1.314 1.051 -1.166 1.357 11.513 -4.272 4.413 0.420
H -0.759 0.386 -0.570 -0.818 0.310 -0.604 0.841 -0.834 0.390 0.000
H 2.083 -0.604 -0.496 2.139 -0.560 -0.571 0.000 0.877 -0.363 0.033
H 2.085 1.163 -2.811 1.987 1.096 -2.756 -0.733 0.285 0.439 0.038

Sum of the work: 4.957 eV. Energy above the relaxed shape: 4.881 eV

COC(=O)CO/C=C\C=O

18
positions, relaxed positions, forces, work
C -0.186 3.569 0.515 -0.186 3.569 0.515 -0.017 0.023 -0.013 0.000
O 0.380 2.558 -0.332 0.380 2.558 -0.332 0.015 0.002 -0.011 0.000
C 0.133 1.305 0.060 0.133 1.305 0.060 -0.013 0.018 0.000 0.000
O -0.499 1.000 1.033 -0.499 1.000 1.033 -0.011 -0.020 0.020 0.000
C 0.745 0.328 -0.923 0.745 0.328 -0.923 -0.002 -0.027 -0.006 0.000
O 0.711 -0.994 -0.447 0.711 -0.994 -0.447 -0.027 0.007 -0.007 0.000
C -0.514 -1.568 -0.413 -0.514 -1.568 -0.413 0.035 0.081 -0.031 0.000
C -0.707 -2.816 0.031 -0.707 -2.816 0.031 0.141 -0.003 0.037 0.000
C 0.366 -3.661 0.549 0.366 -3.661 0.549 1.956 0.575 0.148 0.000
O 0.185 -4.797 0.939 0.185 -4.797 0.939 0.129 0.347 -0.104 0.000
H -1.267 3.465 0.552 -1.267 3.465 0.552 0.010 -0.006 0.000 0.000
H 0.218 3.483 1.519 0.218 3.483 1.519 0.004 -0.004 0.014 0.000
H 0.094 4.514 0.067 0.094 4.514 0.067 0.003 -0.002 0.000 0.000
H 0.223 0.422 -1.879 0.223 0.422 -1.879 -0.008 0.008 -0.008 0.000
H 1.788 0.583 -1.081 1.788 0.583 -1.081 0.007 0.002 0.001 0.000
H -1.333 -0.959 -0.779 -1.333 -0.959 -0.779 0.016 -0.016 0.014 0.000
H -1.707 -3.222 0.019 -1.707 -3.222 0.019 0.011 -0.018 0.004 0.000
H 1.471 -3.168 0.572 1.371 -3.212 0.570 -2.248 -0.964 -0.059 0.134

Sum of the work: 0.134 eV. Energy above the relaxed shape: 0.150 eV